**Conformers, computed (gas phase, atoms numbered as in the SMILES, hydrogens last, from a machine-learned potential, ±0.1 kcal/mol)**

**O=C(Nc1csc2ncccc12)[C@@H]1C[C@@H]2CCS[C@H]2N1**

conformer,shape,relative energy (kcal/mol)
1,O1-C2-N3-C4 7°; C2-N3-C4-C5 133°; O1-C2-C13-C14 -46°; hydrogen bond N3-H···N20 2.07 Å,0.00
2,O1-C2-N3-C4 -4°; C2-N3-C4-C5 -133°; O1-C2-C13-C14 -56°; hydrogen bond N3-H···N20 2.09 Å,0.08
3,O1-C2-N3-C4 -6°; C2-N3-C4-C5 -135°; O1-C2-C13-C14 -58°; hydrogen bond N3-H···N20 2.08 Å,0.09
4,O1-C2-N3-C4 -3°; C2-N3-C4-C5 3°; O1-C2-C13-C14 110°; hydrogen bond N20-H···O1 2.21 Å,2.13

**O=C(Nc1csc2ncccc12)[C@@H]1C[C@H]2CCS[C@@H]2N1**

conformer,shape,relative energy (kcal/mol)
1,O1-C2-N3-C4 1°; C2-N3-C4-C5 -7°; O1-C2-C13-C14 -67°; hydrogen bond N3-H···N20 2.04 Å,0.00
2,O1-C2-N3-C4 6°; C2-N3-C4-C5 134°; O1-C2-C13-C14 -60°; hydrogen bond N3-H···N20 2.06 Å,2.91
3,O1-C2-N3-C4 7°; C2-N3-C4-C5 135°; O1-C2-C13-C14 -59°; hydrogen bond N3-H···N20 2.05 Å,2.92
4,O1-C2-N3-C4 -6°; C2-N3-C4-C5 -135°; O1-C2-C13-C14 -68°; hydrogen bond N3-H···N20 2.07 Å,3.19
5,O1-C2-N3-C4 0°; C2-N3-C4-C5 -1°; O1-C2-C13-C14 -20°,4.91